A relaxed molecule, calculated positions (Å). Atoms in no particular order

atom x y z
H1 -0.08 1.93 0.21
C2 -1.07 0.09 0.14
H3 -4.47 0.43 0.56
C4 -2.39 0.65 0.35
H5 -2.46 1.72 0.47
C6 1.45 0.40 -0.13
C7 1.99 1.09 -1.38
H8 -1.00 -0.98 0.02
C9 -3.64 -2.69 0.14
H10 3.04 0.82 -1.53
H11 2.59 -1.40 -0.45
C12 -3.53 -0.07 0.40
H13 1.93 0.34 1.99
C14 2.28 0.83 1.08
H15 1.18 -1.64 0.58
C16 -3.58 -1.49 0.26
C17 1.55 -1.12 -0.30
C18 0.03 0.86 0.09
H19 1.43 0.79 -2.26
H20 0.97 -1.45 -1.16
H21 2.22 1.90 1.23
H22 -3.70 -3.74 0.04
H23 3.33 0.56 0.93
H24 1.93 2.17 -1.28

SMILES: C#C/C=C\C=C\C(C)(C)C